Calculated geometry (gas phase, Å, at the energy minimum)

C[Si](C)(C)c1ccc(C#C[C@H]2C[C@H]3CCCCOC[C@H]32)cc1C#N, C21H27NOSi:

51
C21H27NOSi
C -0.6998 1.4753 6.8473
Si 0.7993 1.4669 5.7338
C 2.0914 0.3149 6.4254
C 1.4660 3.2005 5.5735
C 0.2490 0.8480 4.0332
C -1.0822 0.4843 3.8027
C -1.5257 0.0349 2.5652
C -0.6404 -0.0680 1.4885
C -1.0862 -0.5137 0.2068
C -1.4553 -0.8801 -0.8860
C -1.8740 -1.2643 -2.2222
C -2.4278 -0.1680 -3.1680
C -1.7124 -0.8702 -4.3402
C -1.1232 -0.0068 -5.4391
C -0.3536 -0.7972 -6.5078
C 0.4688 -1.9753 -5.9836
C 1.6141 -1.5939 -5.0462
O 1.3148 -0.5499 -4.1410
C 0.5373 -0.8919 -3.0123
C -0.7919 -1.5803 -3.3038
C 0.6966 0.2834 1.6855
C 1.1234 0.7297 2.9348
C 2.5122 1.0743 3.0783
N 3.6300 1.3527 3.2041
H -1.4839 2.1326 6.4693
H -0.4130 1.8404 7.8350
H -1.1217 0.4777 6.9756
H 2.9860 0.2978 5.8034
H 2.3852 0.6382 7.4256
H 1.7078 -0.7034 6.5011
H 2.3542 3.2328 4.9429
H 0.7180 3.8688 5.1454
H 1.7390 3.5886 6.5565
H -1.7981 0.5536 4.6106
H -2.5622 -0.2362 2.4218
H -2.5785 -2.0939 -2.1632
H -3.5081 -0.0513 -3.2124
H -1.9683 0.7956 -2.9496
H -2.3781 -1.6226 -4.7732
H -1.9432 0.5315 -5.9229
H -0.4743 0.7421 -4.9904
H 0.2947 -0.1127 -7.0596
H -1.0676 -1.1971 -7.2316
H -0.1980 -2.6926 -5.5065
H 0.9146 -2.5013 -6.8316
H 2.4444 -1.2082 -5.6375
H 1.9725 -2.4778 -4.5044
H 1.1182 -1.5281 -2.3330
H 0.3648 0.0546 -2.4997
H -0.6340 -2.6447 -3.4685
H 1.3993 0.2106 0.8677

Rotational constants (GHz): 0.578, 0.071, 0.066

C[Si](C)(C)c1ccc(C#N)cn1, C9H12N2Si:

24
C9H12N2Si
C 1.5279 0.7456 -2.1456
Si 0.0025 1.0060 -1.1012
C -1.5424 0.7427 -2.1068
C 0.0048 2.6971 -0.3216
C 0.0004 -0.2675 0.2961
C 0.9991 -1.2248 0.4956
C 0.9035 -2.1167 1.5529
C -0.2044 -2.0237 2.3903
C -0.3704 -2.9135 3.5004
N -0.5066 -3.6336 4.3972
C -1.1643 -1.0408 2.1294
N -1.0718 -0.1862 1.1175
H 1.5442 -0.2507 -2.5900
H 2.4427 0.8740 -1.5650
H 1.5536 1.4690 -2.9621
H -2.4236 0.8177 -1.4695
H -1.5469 -0.2416 -2.5761
H -1.6255 1.4925 -2.8949
H -0.8364 2.7933 0.3652
H -0.0817 3.4772 -1.0791
H 0.9223 2.8733 0.2410
H 1.8458 -1.2692 -0.1749
H 1.6605 -2.8668 1.7321
H -2.0332 -0.9534 2.7693

Rotational constants (GHz): 2.053, 0.401, 0.376

C[Si](C)(C)c1ccc(C(=O)O)cc1S(N)(=O)=O, C10H15NO4SSi:

32
C10H15NO4SSi
C -2.7949 1.0595 0.4103
Si -1.2638 1.3756 -0.6185
C -0.7893 3.1587 -0.2928
C -1.5827 1.1985 -2.4437
C 0.2412 0.3188 -0.1020
C 1.4517 1.0179 0.0341
C 2.6492 0.3922 0.3536
C 2.6800 -0.9815 0.5565
C 3.9782 -1.6202 0.8877
O 5.0217 -1.0276 0.9918
O 3.8760 -2.9511 1.0628
C 1.5058 -1.7176 0.4391
C 0.3193 -1.0689 0.1179
S -1.1023 -2.1160 0.0005
N -1.8329 -1.9433 1.4608
O -1.9624 -1.5638 -0.9987
O -0.6518 -3.4680 -0.0702
H -2.5493 0.9312 1.4658
H -3.3524 0.1947 0.0562
H -3.4482 1.9305 0.3336
H -1.6607 3.7845 -0.4961
H -0.4963 3.3299 0.7439
H 0.0155 3.5103 -0.9388
H -2.3786 1.8817 -2.7470
H -1.8750 0.1848 -2.7053
H -0.6883 1.4612 -3.0106
H 1.4641 2.0871 -0.1171
H 3.5658 0.9566 0.4461
H 4.7669 -3.2628 1.2642
H 1.5109 -2.7869 0.5826
H -1.9154 -2.8322 1.9318
H -2.7019 -1.4338 1.4013

Rotational constants (GHz): 0.562, 0.284, 0.210

C[Si](C)(C)c1ccc(C(N)=O)c2cnccc12, C13H16N2OSi:

33
C13H16N2OSi
C 0.5489 -2.7446 -1.8737
Si -0.2869 -1.0792 -2.0147
C -2.0378 -1.3488 -2.6071
C 0.5914 0.0094 -3.2548
C -0.3553 -0.2311 -0.3308
C -1.5848 0.0756 0.2139
C -1.7178 0.7109 1.4670
C -0.6118 1.0377 2.2122
C -0.7931 1.6555 3.5662
N -1.7656 2.6101 3.6297
O -0.1613 1.3068 4.5448
C 0.6854 0.7418 1.7015
C 1.8789 1.0794 2.3996
N 3.0907 0.8530 1.9457
C 3.1971 0.2468 0.7366
C 2.1237 -0.1234 -0.0271
C 0.8066 0.1205 0.4323
H 0.5380 -3.2507 -2.8408
H 1.5852 -2.6765 -1.5449
H 0.0179 -3.3771 -1.1609
H -2.5782 -0.4091 -2.7281
H -2.6056 -1.9852 -1.9273
H -2.0160 -1.8436 -3.5798
H 0.0704 0.9624 -3.3584
H 1.6222 0.2260 -2.9772
H 0.6032 -0.4720 -4.2345
H -2.4901 -0.1768 -0.3220
H -2.7063 0.9106 1.8585
H -2.0930 3.0548 2.7933
H -1.8591 3.1000 4.5017
H 1.8040 1.5462 3.3710
H 4.2062 0.0669 0.3911
H 2.2926 -0.5962 -0.9829

Rotational constants (GHz): 0.704, 0.293, 0.225